Conformers of COc1ccc(CO[SiH2]N)cc1 (calculated, gas phase, atoms numbered as in the SMILES, hydrogens last, ±0.1 kcal/mol)

conformer: shape | energy above the lowest (kcal/mol)
1: C1-O2-C3-C4 179°; C5-C6-C7-O8 -103°; C6-C7-O8-Si9 58°; C7-O8-Si9-N10 -78°; O8-Si9-N10-H22 -76° | 0.00
2: C1-O2-C3-C4 179°; C5-C6-C7-O8 -63°; C6-C7-O8-Si9 -64°; C7-O8-Si9-N10 -161°; O8-Si9-N10-H22 63° | 1.12
3: C1-O2-C3-C4 -178°; C5-C6-C7-O8 126°; C6-C7-O8-Si9 -65°; C7-O8-Si9-N10 -161°; O8-Si9-N10-H22 63° | 1.39
4: C1-O2-C3-C4 0°; C5-C6-C7-O8 -137°; C6-C7-O8-Si9 -180°; C7-O8-Si9-N10 -179°; O8-Si9-N10-H22 72° | 1.80